Proton affinities (calculated, isolated molecules, 298.15 K, ±0.03 eV)

**CN(C)c1cccc(C(=O)OCN)c1**

| ion formed | atom | proton affinity (eV) |
| --- | --- | --- |
| C[NH+](C)c1cccc(C(=O)OCN)c1 | N | 9.661 |
| CN(C)c1cccc(C(=O)OC[NH3+])c1 | N | 9.430 |
| CN(C)c1cccc(C(=[OH+])OCN)c1 | O | 9.291 |

**COC(=O)COC(=O)c1cccc(Br)c1**

| ion formed | atom | proton affinity (eV) |
| --- | --- | --- |
| COC(=O)COC(=[OH+])c1cccc(Br)c1 | O | 8.957 |
| COC(=O)C[OH+]C(=O)c1cccc(Br)c1 | O | 8.128 |

**COC(=O)COC(=O)c1cccc(C#N)c1**

| ion formed | atom | proton affinity (eV) |
| --- | --- | --- |
| COC(=O)COC(=[OH+])c1cccc(C#N)c1 | O | 8.771 |
| COC(=[OH+])COC(=O)c1cccc(C#N)c1 | O | 8.748 |
| COC(=O)COC(=O)c1cccc(C#[NH+])c1 | N | 8.434 |
| COC(=O)C[OH+]C(=O)c1cccc(C#N)c1 | O | 7.944 |

**COC(=O)COC(=O)c1cccc(C(=O)O)c1**

| ion formed | atom | proton affinity (eV) |
| --- | --- | --- |
| COC(=O)COC(=[OH+])c1cccc(C(=O)O)c1 | O | 8.988 |
| COC(=O)COC(=O)c1cccc(C(O)=[OH+])c1 | O | 8.587 |
| COC(=O)C[OH+]C(=O)c1cccc(C(=O)O)c1 | O | 8.016 |

**COC(=O)COC(=O)c1cccc(C(C)=O)c1**

| ion formed | atom | proton affinity (eV) |
| --- | --- | --- |
| COC(=O)COC(=[OH+])c1cccc(C(C)=O)c1 | O | 9.012 |
| COC(=O)COC(=O)c1cccc(C(C)=[OH+])c1 | O | 8.892 |
| COC(=O)C[OH+]C(=O)c1cccc(C(C)=O)c1 | O | 8.211 |

**COC(=O)COC(=O)c1cccc(C(F)(F)F)c1**

| ion formed | atom | proton affinity (eV) |
| --- | --- | --- |
| COC(=O)COC(=[OH+])c1cccc(C(F)(F)F)c1 | O | 8.869 |
| COC(=[OH+])COC(=O)c1cccc(C(F)(F)F)c1 | O | 8.849 |
| COC(=O)C[OH+]C(=O)c1cccc(C(F)(F)F)c1 | O | 8.042 |

**COC(=O)COC(=O)c1cccc(C)c1**

| ion formed | atom | proton affinity (eV) |
| --- | --- | --- |
| COC(=O)COC(=[OH+])c1cccc(C)c1 | O | 9.146 |
| COC(=O)C[OH+]C(=O)c1cccc(C)c1 | O | 8.328 |

**COC(=O)COC(=O)c1cccc(C2CC2)c1**

| ion formed | atom | proton affinity (eV) |
| --- | --- | --- |
| COC(=O)COC(=[OH+])c1cccc(C2CC2)c1 | O | 9.172 |
| COC(=O)C[OH+]C(=O)c1cccc(C2CC2)c1 | O | 8.295 |

**COC(=O)COC(=O)c1cccc(C=O)c1**

| ion formed | atom | proton affinity (eV) |
| --- | --- | --- |
| COC(=[OH+])COC(=O)c1cccc(C=O)c1 | O | 8.914 |
| COC(=O)COC(=[OH+])c1cccc(C=O)c1 | O | 8.910 |
| COC(=O)COC(=O)c1cccc(C=[OH+])c1 | O | 8.638 |
| COC(=O)C[OH+]C(=O)c1cccc(C=O)c1 | O | 8.069 |

**COC(=O)COC(=O)c1cccc(CO)c1**

| ion formed | atom | proton affinity (eV) |
| --- | --- | --- |
| COC(=O)COC(=[OH+])c1cccc(CO)c1 | O | 8.994 |
| COC(=O)COC(=O)c1cccc(C[OH2+])c1 | O | 8.303 |
| COC(=O)C[OH+]C(=O)c1cccc(CO)c1 | O | 8.258 |

**COC(=O)COC(=O)c1cccc(F)c1**

| ion formed | atom | proton affinity (eV) |
| --- | --- | --- |
| COC(=O)COC(=[OH+])c1cccc(F)c1 | O | 8.950 |
| COC(=O)C[OH+]C(=O)c1cccc(F)c1 | O | 8.118 |

**COC(=O)COC(=O)c1cccc(N(C)C)c1**

| ion formed | atom | proton affinity (eV) |
| --- | --- | --- |
| COC(=O)COC(=O)c1cccc([NH+](C)C)c1 | N | 9.717 |
| COC(=O)COC(=[OH+])c1cccc(N(C)C)c1 | O | 9.293 |
| COC(=O)C[OH+]C(=O)c1cccc(N(C)C)c1 | O | 8.506 |